Calculated enthalpies of homolysis of COC1CC(=O)N(C(C)=O)C1 (gas phase, 298.15 K, machine-learned potential, ±2 kJ/mol)

bond: radicals formed; enthalpy of homolysis (kJ/mol)
- C-O: methyl radical ([CH3]) + CC(=O)N1CC([O])CC1=O; 356.7
- C-O: methoxy radical (C[O]) + CC(=O)N1C[CH]CC1=O; 356.1
- C-N: COC1C[N]C(=O)C1 + acetyl radical (C[C]=O); 418.3
- C-C: COC1CC(=O)N([C]=O)C1 + methyl radical ([CH3]); 382.3
- C-H: [CH2]OC1CC(=O)N(C(C)=O)C1 + hydrogen atom ([H]); 402.8
- C-H: CO[C]1CC(=O)N(C(C)=O)C1 + hydrogen atom ([H]); 400.5
- C-H: COC1[CH]C(=O)N(C(C)=O)C1 + hydrogen atom ([H]); 405.6
- C-H: [CH2]C(=O)N1CC(OC)CC1=O + hydrogen atom ([H]); 409.3
- C-H: COC1[CH]N(C(C)=O)C(=O)C1 + hydrogen atom ([H]); 397.6